# Computed bond strengths of CCc1cc2cccc(Cl)c2[nH]1 (isolated molecules, 298.15 K, ±0.5 kcal/mol)

{"bond": "C-C", "radicals_formed": "methyl radical ([CH3]) + [CH2]c1cc2cccc(Cl)c2[nH]1", "bond_dissociation_enthalpy_kcal_per_mol": 74.9}
{"bond": "C-C", "radicals_formed": "ethyl radical ([CH2]C) + Clc1cccc2c[c][nH]c12", "bond_dissociation_enthalpy_kcal_per_mol": 110.6}
{"bond": "C-Cl", "radicals_formed": "CCc1cc2ccc[c]c2[nH]1 + chlorine atom ([Cl])", "bond_dissociation_enthalpy_kcal_per_mol": 98.8}
{"bond": "C-H", "radicals_formed": "[CH2]Cc1cc2cccc(Cl)c2[nH]1 + hydrogen atom ([H])", "bond_dissociation_enthalpy_kcal_per_mol": 101.4}
{"bond": "C-H", "radicals_formed": "C[CH]c1cc2cccc(Cl)c2[nH]1 + hydrogen atom ([H])", "bond_dissociation_enthalpy_kcal_per_mol": 85.0}
{"bond": "C-H", "radicals_formed": "CCc1[c]c2cccc(Cl)c2[nH]1 + hydrogen atom ([H])", "bond_dissociation_enthalpy_kcal_per_mol": 119.6}
{"bond": "C-H", "radicals_formed": "CCc1cc2[c]ccc(Cl)c2[nH]1 + hydrogen atom ([H])", "bond_dissociation_enthalpy_kcal_per_mol": 113.6}
{"bond": "C-H", "radicals_formed": "CCc1cc2c[c]cc(Cl)c2[nH]1 + hydrogen atom ([H])", "bond_dissociation_enthalpy_kcal_per_mol": 113.1}
{"bond": "C-H", "radicals_formed": "CCc1cc2cc[c]c(Cl)c2[nH]1 + hydrogen atom ([H])", "bond_dissociation_enthalpy_kcal_per_mol": 114.7}
{"bond": "N-H", "radicals_formed": "CCC1=Cc2cccc(Cl)c2[N]1 + hydrogen atom ([H])", "bond_dissociation_enthalpy_kcal_per_mol": 93.3}